Enthalpies of isomers, computed (isolated molecules, 298.15 K)

**C11H21N (±2 kJ/mol)**

isomer: relative enthalpy (kJ/mol)
- CC(C)(C)[C@]12CCNC[C@H]1CC2: 0
- CC(C)N1CCC(C2CC2)CC1: 17
- C=C[C@H]1CC[C@@H]1[C@@H](C)CN(C)C: 94
- CC(C)C1CCN(C2CC2)CC1: 13

**C7H4N4O2S (±3 kJ/mol)**

- O=C(/C=N/O)c1cnc2nnsc2c1: 162
- O=C(Oc1nnsn1)c1ccccn1: 1
- O=C(Oc1nnsn1)c1ccncc1: 0

**C10H14BrNO2S (±3 kJ/mol)**

- CC(C)c1cccc(S(=O)(=O)NCBr)c1: 31
- CS(=O)(=O)CC[C@H](Br)c1ccc(N)cc1: 0
- CC(C)CNS(=O)(=O)c1cccc(Br)c1: 30
- CS(=O)(=O)[C@H](Br)CCc1ccc(N)cc1: 14
- C#C[C@]1(Br)C[C@H]2C[C@H](S(N)(=O)=O)CC[C@H]21: 219

**C18H26N2O3 (±1.4 kJ/mol)**

- O=C(O[C@]1(O)CCNC1)[C@@H]1CCC[C@@H](CCc2ccccn2)C1: 17
- O=C(O[C@]1(O)CCNC1)[C@H]1CCC[C@H](CCc2ccccn2)C1: 0
- O=C(O[C@]1(O)CCNC1)[C@H]1CCC[C@@H](CCc2ccccn2)C1: 9
- O=C(O[C@]1(O)CCNC1)[C@@H]1CCC[C@H](CCc2ccccn2)C1: 7

**C10H19FN2O (±1 kJ/mol)**

- CN(C)[C@H]1C[C@H]2[C@@H](N1)[C@@H](CO)C[C@H]2F: 5
- CN(C)[C@H]1C[C@@H]2[C@H](N1)[C@H](CO)C[C@H]2F: 0
- CN(C)[C@H]1C[C@H]2[C@@H](N1)[C@@H](CO)C[C@@H]2F: 2
- CN(C)[C@H]1C[C@H]2[C@H](N1)[C@H](CO)C[C@@H]2F: 47

**C14H20OS (±1.1 kJ/mol)**

- Cc1ccc([C@@H]2CC[C@@H]([S@](C)=O)CC2)cc1: 0
- Cc1ccc([C@@H]2CC[C@H]([S@](C)=O)CC2)cc1: 3

**C13H8F3N5S (±1.3 kJ/mol)**

- N#Cc1c(/C=N/[C@H]2Cc3nsnc32)cc(C(F)F)c(N)c1F: 0
- N#Cc1c(/C=N\[C@H]2Cc3nsnc32)cc(C(F)F)c(N)c1F: 17

**C15H15N (±3 kJ/mol)**

- C(=C\c1ccncc1)/CCc1ccccc1: 9
- Cc1ccc(C/C=C/c2ccncc2)cc1: 0